# Conformers, calculated (gas phase, atoms numbered as in the SMILES, hydrogens last, from a machine-learned potential, ±0.4 kJ/mol)

## CSN1CCO[C@@H](C2CC2)C1

conformer: shape | energy above the lowest (kJ/mol)
1: C1-S2-N3-C4 -67°; O6-C7-C8-C9 -84°; S2 on N3 equatorial; C8 on C7 equatorial | 0.0
2: C1-S2-N3-C4 117°; O6-C7-C8-C9 -81°; S2 on N3 equatorial; C8 on C7 equatorial | 4.8
3: C1-S2-N3-C4 115°; O6-C7-C8-C9 38°; S2 on N3 equatorial; C8 on C7 equatorial | 5.9
4: C1-S2-N3-C4 -115°; O6-C7-C8-C9 38°; S2 on N3 axial; C8 on C7 equatorial | 10.4

## C#CCC[C@@H](F)C#N

1: C2-C3-C4-C5 62°; C3-C4-C5-F6 63° | 0.0
2: C2-C3-C4-C5 -61°; C3-C4-C5-F6 177° | 1.1
3: C2-C3-C4-C5 179°; C3-C4-C5-F6 -61° | 3.5
4: C2-C3-C4-C5 178°; C3-C4-C5-F6 61° | 4.9
5: C2-C3-C4-C5 -75°; C3-C4-C5-F6 -55° | 11.0

## C[S@@](=O)/C=N/OC(=O)CCN

1: C1-S2-C4-N5 23°; C4-N5-O6-C7 179°; N5-O6-C7-O8 1°; O6-C7-C9-C10 -174°; C7-C9-C10-N11 65° | 0.0
2: C1-S2-C4-N5 28°; C4-N5-O6-C7 -178°; N5-O6-C7-O8 2°; O6-C7-C9-C10 180°; C7-C9-C10-N11 -66° | 0.2
3: C1-S2-C4-N5 28°; C4-N5-O6-C7 178°; N5-O6-C7-O8 0°; O6-C7-C9-C10 -173°; C7-C9-C10-N11 63° | 3.1
4: C1-S2-C4-N5 27°; C4-N5-O6-C7 -179°; N5-O6-C7-O8 0°; O6-C7-C9-C10 174°; C7-C9-C10-N11 -64° | 3.1
5: C1-S2-C4-N5 65°; C4-N5-O6-C7 178°; N5-O6-C7-O8 180°; O6-C7-C9-C10 -178°; C7-C9-C10-N11 67° | 6.2

## C[S@@](=O)/C=N\OC(=O)CCN

1: C1-S2-C4-N5 77°; C4-N5-O6-C7 177°; N5-O6-C7-O8 -180°; O6-C7-C9-C10 178°; C7-C9-C10-N11 -66° | 0.0
2: C1-S2-C4-N5 77°; C4-N5-O6-C7 -176°; N5-O6-C7-O8 4°; O6-C7-C9-C10 -167°; C7-C9-C10-N11 63° | 0.7
3: C1-S2-C4-N5 79°; C4-N5-O6-C7 171°; N5-O6-C7-O8 -4°; O6-C7-C9-C10 172°; C7-C9-C10-N11 -65° | 1.4
4: C1-S2-C4-N5 75°; C4-N5-O6-C7 -155°; N5-O6-C7-O8 5°; O6-C7-C9-C10 -132°; C7-C9-C10-N11 54° | 2.8
5: C1-S2-C4-N5 79°; C4-N5-O6-C7 173°; N5-O6-C7-O8 -3°; O6-C7-C9-C10 175°; C7-C9-C10-N11 176° | 7.5

## C#CCOC(=O)c1cccc(C(N)=O)c1

1: C2-C3-O4-C5 179°; C3-O4-C5-O6 0°; O4-C5-C7-C8 1°; C10-C11-C12-N13 163°; C11-C12-N13-H22 -173° | 0.0
2: C2-C3-O4-C5 -179°; C3-O4-C5-O6 1°; O4-C5-C7-C8 -178°; C10-C11-C12-N13 162°; C11-C12-N13-H22 -19° | 0.6
3: C2-C3-O4-C5 81°; C3-O4-C5-O6 2°; O4-C5-C7-C8 3°; C10-C11-C12-N13 166°; C11-C12-N13-H22 -17° | 1.0
4: C2-C3-O4-C5 -83°; C3-O4-C5-O6 -2°; O4-C5-C7-C8 177°; C10-C11-C12-N13 162°; C11-C12-N13-H22 -20° | 2.0
5: C2-C3-O4-C5 180°; C3-O4-C5-O6 0°; O4-C5-C7-C8 179°; C10-C11-C12-N13 -21°; C11-C12-N13-H22 -172° | 3.5